Electron affinities of radicals, computed (isolated molecules, 298.15 K, ±0.5 kcal/mol)

radical: anion | electron affinity (kcal/mol)
CSCOC(=O)[N]CS: CSCOC(=O)[N-]CS | 76.4
CSCOC(=O)NC[S]: CSCOC(=O)NC[S-] | 60.3